**Conformers, computed (isolated molecules, atoms numbered as in the SMILES, hydrogens last, from a machine-learned potential, ±0.1 kcal/mol)**

C=C[C@H](C=O)O/C=C/C#CC:

conformer	shape	ΔE (kcal/mol)
1	C1-C2-C3-C4 112°; C2-C3-C4-O5 76°; C2-C3-O6-C7 -83°; C3-O6-C7-C8 8°	0.00
2	C1-C2-C3-C4 115°; C2-C3-C4-O5 71°; C2-C3-O6-C7 -83°; C3-O6-C7-C8 8°	0.01
3	C1-C2-C3-C4 -106°; C2-C3-C4-O5 91°; C2-C3-O6-C7 -172°; C3-O6-C7-C8 1°	0.35
4	C1-C2-C3-C4 -32°; C2-C3-C4-O5 88°; C2-C3-O6-C7 -171°; C3-O6-C7-C8 1°	0.37
5	C1-C2-C3-C4 116°; C2-C3-C4-O5 87°; C2-C3-O6-C7 -168°; C3-O6-C7-C8 -164°	1.07

CC(=O)O/C=N/Cc1ccc(Cl)cc1:

conformer	shape	ΔE (kcal/mol)
1	C1-C2-O4-C5 -178°; C2-O4-C5-N6 -179°; C5-N6-C7-C8 123°; N6-C7-C8-C9 35°	0.00
2	C1-C2-O4-C5 -180°; C2-O4-C5-N6 -180°; C5-N6-C7-C8 -123°; N6-C7-C8-C9 -40°	0.00
3	C1-C2-O4-C5 -179°; C2-O4-C5-N6 -178°; C5-N6-C7-C8 123°; N6-C7-C8-C9 44°	0.02
4	C1-C2-O4-C5 179°; C2-O4-C5-N6 175°; C5-N6-C7-C8 -119°; N6-C7-C8-C9 77°	0.49

C=C[C@H]1C[C@H]2CCNC[C@H](CCO)[C@H]2C1:

conformer	shape	ΔE (kcal/mol)
1	C1-C2-C3-C4 122°; C9-C10-C11-C12 63°; C10-C11-C12-O13 57°; C11-C12-O13-H35 -68°	0.00
2	C1-C2-C3-C4 122°; C9-C10-C11-C12 -64°; C10-C11-C12-O13 180°; C11-C12-O13-H35 -57°	0.64
3	C1-C2-C3-C4 -120°; C9-C10-C11-C12 61°; C10-C11-C12-O13 56°; C11-C12-O13-H35 -66°	0.72
4	C1-C2-C3-C4 5°; C9-C10-C11-C12 62°; C10-C11-C12-O13 56°; C11-C12-O13-H35 -67°	0.76
5	C1-C2-C3-C4 123°; C9-C10-C11-C12 55°; C10-C11-C12-O13 56°; C11-C12-O13-H35 63°	1.07